Enthalpies of isomers, computed (isolated molecules, 298.15 K)

C13H14N6OS (±1.3 kJ/mol)

isomer,relative enthalpy (kJ/mol)
O=C(Nc1ncc2c(n1)C[C@H]1CCC[C@@H]1C2)c1nnsn1,0.0
O=C(Nc1ncc2c(n1)C[C@H]1CCC[C@H]1C2)c1nnsn1,1.7

C13H21NOSi (±1.1 kJ/mol)

isomer,relative enthalpy (kJ/mol)
C/N=C(\Cc1ccc(OC)cc1)[Si](C)(C)C,0.0
C/N=C(/Cc1ccc(OC)cc1)[Si](C)(C)C,0.9

C13H14O3 (±3 kJ/mol)

isomer,relative enthalpy (kJ/mol)
C=C(C)CC(=O)OC(=O)Cc1ccccc1,0.0
C=CCCC(=O)OC(=O)Cc1ccccc1,15.1
O=C(Cc1ccccc1)OC(=O)CC1CC1,41.0
Cc1ccc(CC(=O)/C=C(\O)[C@H]2CO2)cc1,122.0

C15H16N4O4S (±1.4 kJ/mol)

isomer,relative enthalpy (kJ/mol)
O=C(O)O/N=C/CCOc1ccc(SCCc2ccccn2)nn1,0.0
O=C(O)O/N=C\CCOc1ccc(SCCc2ccccn2)nn1,15.5

C15H25N3O3S (±1.3 kJ/mol)

isomer,relative enthalpy (kJ/mol)
NCO/N=C(/C=N/[C@]12CCC[C@@H]1CCCO2)[C@@H]1COCSC1,0.0
NCO/N=C(/C=N/[C@]12CCC[C@H]1CCCO2)[C@@H]1COCSC1,4.4
NCO/N=C(/C=N/[C@]12CCC[C@@H]1CCCO2)[C@H]1COCSC1,19.9
NCO/N=C(\C=N/[C@]12CCC[C@H]1CCCO2)[C@H]1COCSC1,30.8

C11H11F3N2O2 (±1.2 kJ/mol)

isomer,relative enthalpy (kJ/mol)
CN(/C=C/[N+](=O)[O-])Cc1ccc(C(F)(F)F)cc1,0.0
CN(/C=C\[N+](=O)[O-])Cc1ccc(C(F)(F)F)cc1,22.2

C4H9NO2 (±1.4 kJ/mol)

isomer,relative enthalpy (kJ/mol)
O[C@H]1CN[C@@H](O)C1,0.0
NCC[C@H](O)C=O,16.5
N[C@H](O)C[C@H]1CO1,88.1

C5H8FNO2 (±0.8 kJ/mol)

isomer,relative enthalpy (kJ/mol)
NC[C@H]1C[C@H](F)OC1=O,0.0
NC[C@H]1C[C@@H](F)OC1=O,8.7